Reaction thermochemistry (calculated, gas phase, 298.15 K, from a machine-learned potential, ±3 kJ/mol)

reaction	type	heat of reaction (kJ/mol)
O=NCCc1ccccc1 + ClCl -> O=NC(Cl)Cc1ccccc1 + Cl	chlorination of a saturated carbon	-118.1
O=NCCc1ccccc1 + O[N+](=O)[O-] -> O=NCCc1cccc([N+](=O)[O-])c1 + O	nitration of the aromatic ring with nitric acid	-126.5
O=NCCc1ccco1 + C -> CCc1ccco1 + CN=O	exchange of groups with methane	15.1
O=NCCc1ccco1 + ClCl -> O=NCCc1ccc(Cl)o1 + Cl	chlorination of the aromatic ring	-110.7
O=NCCc1cccs1 + ClCl -> O=NCC(Cl)c1cccs1 + Cl	chlorination of a saturated carbon	-113.2
O=NCCc1cccs1 + C -> CCN=O + Cc1cccs1	exchange of groups with methane	7.2
O=NCCc1ccncc1 + C -> CCc1ccncc1 + CN=O	exchange of groups with methane	14.2
O=NCCc1ccncc1 + ClCl -> O=NC(Cl)Cc1ccncc1 + Cl	chlorination of a saturated carbon	-117.9